Enthalpies of homolysis (calculated, isolated molecules, 298.15 K, some bonds left out, machine-learned potential, ±0.6 kcal/mol)

O=C(S)C1CCCCC1

| bond | radicals formed | enthalpy of homolysis (kcal/mol) |
| --- | --- | --- |
| C-S | O=[C]C1CCCCC1 + [SH] | 74.7 |
| C-C | O=[C]S + [CH]1CCCCC1 | 81.1 |
| S-H | O=C([S])C1CCCCC1 + [H] | 88.6 |
| C-H | O=C(S)[C]1CCCCC1 + [H] | 89.4 |
| C-H | O=C(S)C1[CH]CCCC1 + [H] | 99.6 |
| C-H | O=C(S)C1C[CH]CCC1 + [H] | 99.1 |
| C-H | O=C(S)C1CC[CH]CC1 + [H] | 99.3 |

O=C(S)c1ncno1

| bond | radicals formed | enthalpy of homolysis (kcal/mol) |
| --- | --- | --- |
| C-S | O=[C]c1ncno1 + [SH] | 77.4 |
| C-C | O=[C]S + [c]1ncno1 | 96.2 |
| S-H | O=C([S])c1ncno1 + [H] | 89.4 |
| C-H | O=C(S)c1n[c]no1 + [H] | 119.9 |

O=C(c1c([N+](=O)[O-])cc(O)c2ccoc12)C(F)(F)F

| bond | radicals formed | enthalpy of homolysis (kcal/mol) |
| --- | --- | --- |
| C-C | O=[C]C(F)(F)F + O=[N+]([O-])c1[c]c2occc2c(O)c1 | 100.4 |
| C-O | O=C(c1c([N+](=O)[O-])c[c]c2ccoc12)C(F)(F)F + [OH] | 113.6 |
| C-F | O=C([C](F)F)c1c([N+](=O)[O-])cc(O)c2ccoc12 + [F] | 116.6 |
| C-H | O=C(c1c([N+](=O)[O-])[c]c(O)c2ccoc12)C(F)(F)F + [H] | 117.0 |
| O-H | [O]c1cc([N+](=O)[O-])c(C(=O)C(F)(F)F)c2occc12 + [H] | 88.0 |
| C-H | O=C(c1c([N+](=O)[O-])cc(O)c2[c]coc12)C(F)(F)F + [H] | 121.8 |
| C-H | O=C(c1c([N+](=O)[O-])cc(O)c2c[c]oc12)C(F)(F)F + [H] | 120.8 |

O=C(c1c[nH]cn1)N1CCCSC1

| bond | radicals formed | enthalpy of homolysis (kcal/mol) |
| --- | --- | --- |
| C-C | O=[C]N1CCCSC1 + [c]1c[nH]cn1 | 106.6 |
| C-N | O=[C]c1c[nH]cn1 + C1C[N]CSC1 | 92.5 |
| C-H | O=C(c1[c][nH]cn1)N1CCCSC1 + [H] | 122.1 |
| N-H | O=C(C1=C[N]C=N1)N1CCCSC1 + [H] | 97.1 |
| C-H | O=C(c1c[nH][c]n1)N1CCCSC1 + [H] | 117.2 |
| C-H | O=C(c1c[nH]cn1)N1[CH]CCSC1 + [H] | 95.8 |
| C-H | O=C(c1c[nH]cn1)N1C[CH]CSC1 + [H] | 100.4 |
| C-H | O=C(c1c[nH]cn1)N1CC[CH]SC1 + [H] | 93.5 |
| C-H | O=C(c1c[nH]cn1)N1[CH]SCCC1 + [H] | 91.3 |

O=C(c1cc(NO)c2ccccc2c1)N(c1ccncn1)C(F)F

| bond | radicals formed | enthalpy of homolysis (kcal/mol) |
| --- | --- | --- |
| C-C | O=[C]N(c1ccncn1)C(F)F + ONc1c[c]cc2ccccc12 | 100.3 |
| C-N | O=C(c1c[c]c2ccccc2c1)N(c1ccncn1)C(F)F + [NH]O | 85.1 |
| N-O | [NH]c1cc(C(=O)N(c2ccncn2)C(F)F)cc2ccccc12 + [OH] | 47.3 |
| C-N | O=[C]c1cc(NO)c2ccccc2c1 + FC(F)[N]c1ccncn1 | 83.9 |
| C-N | O=C([N]C(F)F)c1cc(NO)c2ccccc2c1 + [c]1ccncn1 | 102.1 |
| C-N | O=C([N]c1ccncn1)c1cc(NO)c2ccccc2c1 + F[CH]F | 89.5 |
| C-F | O=C(c1cc(NO)c2ccccc2c1)N([CH]F)c1ccncn1 + [F] | 119.2 |
| C-H | O=C(c1[c]c(NO)c2ccccc2c1)N(c1ccncn1)C(F)F + [H] | 112.8 |
| N-H | O=C(c1cc([N]O)c2ccccc2c1)N(c1ccncn1)C(F)F + [H] | 73.1 |
| O-H | [O]Nc1cc(C(=O)N(c2ccncn2)C(F)F)cc2ccccc12 + [H] | 72.9 |
| C-H | O=C(c1cc(NO)c2[c]cccc2c1)N(c1ccncn1)C(F)F + [H] | 111.9 |
| C-H | O=C(c1cc(NO)c2c[c]ccc2c1)N(c1ccncn1)C(F)F + [H] | 112.9 |
| C-H | O=C(c1cc(NO)c2cc[c]cc2c1)N(c1ccncn1)C(F)F + [H] | 113.1 |
| C-H | O=C(c1cc(NO)c2ccc[c]c2c1)N(c1ccncn1)C(F)F + [H] | 113.5 |
| C-H | O=C(c1[c]c2ccccc2c(NO)c1)N(c1ccncn1)C(F)F + [H] | 113.7 |
| C-H | O=C(c1cc(NO)c2ccccc2c1)N(c1[c]cncn1)C(F)F + [H] | 115.2 |
| C-H | O=C(c1cc(NO)c2ccccc2c1)N(c1c[c]ncn1)C(F)F + [H] | 107.5 |
| C-H | O=C(c1cc(NO)c2ccccc2c1)N(c1ccn[c]n1)C(F)F + [H] | 109.1 |
| C-H | O=C(c1cc(NO)c2ccccc2c1)N([C](F)F)c1ccncn1 + [H] | 104.0 |

O=C(c1cc[nH]c1)c1cccs1

| bond | radicals formed | enthalpy of homolysis (kcal/mol) |
| --- | --- | --- |
| C-C | O=[C]c1cccs1 + [c]1cc[nH]c1 | 105.8 |
| C-C | O=[C]c1cc[nH]c1 + [c]1cccs1 | 102.6 |
| C-H | O=C(c1[c]c[nH]c1)c1cccs1 + [H] | 118.3 |
| C-H | O=C(c1c[c][nH]c1)c1cccs1 + [H] | 120.0 |
| N-H | O=C(C1=C[N]C=C1)c1cccs1 + [H] | 96.6 |
| C-H | O=C(c1[c][nH]cc1)c1cccs1 + [H] | 118.8 |
| C-H | O=C(c1cc[nH]c1)c1[c]ccs1 + [H] | 114.0 |
| C-H | O=C(c1cc[nH]c1)c1c[c]cs1 + [H] | 115.3 |
| C-H | O=C(c1cc[nH]c1)c1cc[c]s1 + [H] | 117.3 |

O=C(c1ccc(C(=O)C(F)F)cc1)c1ccoc1

| bond | radicals formed | enthalpy of homolysis (kcal/mol) |
| --- | --- | --- |
| C-C | O=[C]c1ccoc1 + O=C(c1cc[c]cc1)C(F)F | 97.0 |
| C-C | O=C(c1cc[c]cc1)c1ccoc1 + O=[C]C(F)F | 100.3 |
| C-C | O=[C]c1ccc(C(=O)c2ccoc2)cc1 + F[CH]F | 82.1 |
| C-F | O=C([CH]F)c1ccc(C(=O)c2ccoc2)cc1 + [F] | 108.8 |
| C-C | O=[C]c1ccc(C(=O)C(F)F)cc1 + [c]1ccoc1 | 105.9 |
| C-H | O=C(c1[c]cc(C(=O)C(F)F)cc1)c1ccoc1 + [H] | 111.8 |
| C-H | O=C(c1c[c]c(C(=O)C(F)F)cc1)c1ccoc1 + [H] | 113.2 |
| C-H | O=C([C](F)F)c1ccc(C(=O)c2ccoc2)cc1 + [H] | 95.0 |
| C-H | O=C(c1[c]coc1)c1ccc(C(=O)C(F)F)cc1 + [H] | 120.6 |
| C-H | O=C(c1ccc(C(=O)C(F)F)cc1)c1c[c]oc1 + [H] | 120.5 |
| C-H | O=C(c1[c]occ1)c1ccc(C(=O)C(F)F)cc1 + [H] | 119.2 |

O=C(c1ccc2ccccc2c1)c1nsc2ccccc12

| bond | radicals formed | enthalpy of homolysis (kcal/mol) |
| --- | --- | --- |
| C-C | O=[C]c1nsc2ccccc12 + [c]1ccc2ccccc2c1 | 100.5 |
| C-C | O=[C]c1ccc2ccccc2c1 + [c]1nsc2ccccc12 | 94.8 |
| C-H | O=C(c1[c]cc2ccccc2c1)c1nsc2ccccc12 + [H] | 112.8 |
| C-H | O=C(c1c[c]c2ccccc2c1)c1nsc2ccccc12 + [H] | 113.0 |
| C-H | O=C(c1ccc2[c]cccc2c1)c1nsc2ccccc12 + [H] | 113.2 |
| C-H | O=C(c1ccc2c[c]ccc2c1)c1nsc2ccccc12 + [H] | 112.7 |
| C-H | O=C(c1ccc2cc[c]cc2c1)c1nsc2ccccc12 + [H] | 112.9 |
| C-H | O=C(c1ccc2ccc[c]c2c1)c1nsc2ccccc12 + [H] | 113.3 |
| C-H | O=C(c1[c]c2ccccc2cc1)c1nsc2ccccc12 + [H] | 112.2 |
| C-H | O=C(c1ccc2ccccc2c1)c1nsc2[c]cccc12 + [H] | 113.6 |
| C-H | O=C(c1ccc2ccccc2c1)c1nsc2c[c]ccc12 + [H] | 112.9 |
| C-H | O=C(c1ccc2ccccc2c1)c1nsc2cc[c]cc12 + [H] | 113.3 |
| C-H | O=C(c1ccc2ccccc2c1)c1nsc2ccc[c]c12 + [H] | 114.1 |